Computed positions (nm) and forces (kJ/mol/nm, ±9), distorted molecules. Atoms in the order of the SMILES, hydrogens last

C=CC[C@H]1NC(=O)[C@H]1C=O

Energy above the relaxed shape: 24.4 kJ/mol

atom	x (nm)	y (nm)	z (nm)	Fx (kJ/mol/nm)	Fy (kJ/mol/nm)	Fz (kJ/mol/nm)
C1	-0.2738	0.0875	-0.0551	-1423	207	-114
C2	-0.1980	0.0685	0.0521	486	195	115
C3	-0.0483	0.0856	0.0510	-516	-1221	397
C4	0.0154	-0.0537	0.0642	103	-78	373
N5	-0.0122	-0.1444	-0.0497	2374	584	332
C6	0.1223	-0.1435	-0.0948	-2197	110	1623
O7	0.1747	-0.1896	-0.1894	900	-499	-1416
C8	0.1678	-0.0673	0.0320	-556	-319	-537
C9	0.2548	0.0493	0.0072	542	2819	588
O10	0.2382	0.1608	0.0607	378	-2329	-1142
H11	-0.3849	0.0760	-0.0451	1173	97	-365
H12	-0.2322	0.1244	-0.1494	-213	-270	332
H13	-0.2439	0.0395	0.1468	110	-31	-210
H14	-0.0184	0.1461	0.1347	278	293	254
H15	-0.0149	0.1311	-0.0405	86	280	-383
H16	-0.0099	-0.1019	0.1601	-50	335	-312
H17	-0.0963	-0.1586	-0.1003	-613	-34	-364
H18	0.2230	-0.1356	0.0960	-48	-148	200
H19	0.3422	0.0339	-0.0638	-813	10	626

CO/C(C[SiH3])=N/Cc1cccs1

Energy above the relaxed shape: 171.1 kJ/mol

atom	x (nm)	y (nm)	z (nm)	Fx (kJ/mol/nm)	Fy (kJ/mol/nm)	Fz (kJ/mol/nm)
C1	-0.3008	-0.1577	0.1054	2679	1338	2771
O2	-0.2587	-0.0806	-0.0065	-605	-672	576
C3	-0.1639	0.0095	0.0177	1595	-105	1117
C4	-0.1236	0.0674	-0.1251	2301	-717	4822
Si5	-0.0157	-0.0547	-0.2134	-1021	1337	-2965
N6	-0.1106	0.0226	0.1412	-1975	31	-4489
C7	-0.0053	0.1214	0.1418	1358	-994	4234
C8	0.1271	0.0676	0.0982	681	-556	-867
C9	0.2086	0.1215	0.0006	-2116	4275	-35
C10	0.3215	0.0568	-0.0294	2153	-4501	203
C11	0.3236	-0.0723	0.0366	2448	2356	-1736
S12	0.2007	-0.0838	0.1421	-2477	-36	1508
H13	-0.3723	-0.2257	0.0795	-1639	-1535	-1141
H14	-0.3384	-0.0937	0.1872	-83	41	-575
H15	-0.2136	-0.2085	0.1588	-847	450	-1120
H16	-0.2104	0.0874	-0.1719	-2708	664	-1737
H17	-0.0712	0.1576	-0.0973	281	418	-615
H18	-0.1039	-0.1534	-0.2833	199	187	220
H19	0.0796	-0.1215	-0.1410	1457	-996	1444
H20	0.0553	0.0284	-0.3236	-418	-645	718
H21	-0.0211	0.2158	0.0979	-481	965	-938
H22	0.0049	0.1448	0.2557	-41	-81	-1706
H23	0.1948	0.2271	-0.0422	-286	-1628	643
H24	0.3974	0.0838	-0.0999	102	258	-136
H25	0.4101	-0.1389	0.0430	-556	143	-194

C(#CCc1ccccc1)COc1ccccc1

Energy above the relaxed shape: 295.1 kJ/mol

atom	x (nm)	y (nm)	z (nm)	Fx (kJ/mol/nm)	Fy (kJ/mol/nm)	Fz (kJ/mol/nm)
C1	-0.0967	0.2296	0.0765	2155	-985	2118
C2	0.0031	0.1960	0.1412	-2510	510	-714
C3	0.1064	0.1444	0.2305	4106	4339	-4922
C4	0.1849	0.0362	0.1656	2289	-1375	-592
C5	0.1217	-0.0517	0.0754	9006	-478	1916
C6	0.2103	-0.1513	0.0194	-4368	-1509	-279
C7	0.3379	-0.1762	0.0579	314	-1437	-1817
C8	0.3980	-0.0873	0.1403	1898	1362	1130
C9	0.3321	0.0200	0.1921	-4625	-230	-1057
C10	-0.2136	0.2572	-0.0041	2179	-228	-2926
O11	-0.2978	0.1511	-0.0302	-1652	-1408	780
C12	-0.2561	0.0363	-0.0930	2050	2712	-962
C13	-0.1322	0.0377	-0.1601	-708	-2082	310
C14	-0.0956	-0.0796	-0.2278	3943	4384	-483
C15	-0.1805	-0.1749	-0.2383	-2236	-8928	-2804
C16	-0.3036	-0.1840	-0.1766	-1228	2725	871
C17	-0.3450	-0.0655	-0.1079	-157	-2245	205
H18	0.0766	0.1232	0.3200	-2089	-1347	5038
H19	0.1854	0.2369	0.2470	-1744	-1944	-262
H20	0.0277	-0.0426	0.0611	-6015	222	-1435
H21	0.1536	-0.2333	-0.0347	966	1111	112
H22	0.3922	-0.2608	0.0096	-433	765	676
H23	0.5033	-0.0918	0.1623	225	-333	33
H24	0.3755	0.0936	0.2510	921	976	966
H25	-0.2746	0.3339	0.0313	-779	1158	745
H26	-0.1691	0.2894	-0.1037	-609	144	797
H27	-0.0587	0.1107	-0.1528	712	1403	321
H28	0.0016	-0.0882	-0.2834	-951	360	795
H29	-0.1477	-0.2769	-0.3047	-831	2790	1794
H30	-0.3779	-0.2615	-0.1854	391	-357	-205
H31	-0.4375	-0.0591	-0.0530	-220	-70	-151

O=C[C@H](Cc1ccncc1)C1CCC1

Energy above the relaxed shape: 143.5 kJ/mol

atom	x (nm)	y (nm)	z (nm)	Fx (kJ/mol/nm)	Fy (kJ/mol/nm)	Fz (kJ/mol/nm)
O1	0.2767	0.0095	-0.0248	-332	178	487
C2	0.1788	0.0816	-0.0259	116	-2022	-1504
C3	0.0369	0.0298	-0.0450	-491	3521	2774
C4	0.0166	-0.1098	-0.0001	-3649	801	1134
C5	0.0241	-0.1279	0.1479	-1192	463	1510
C6	-0.0864	-0.1060	0.2345	-715	-141	-653
C7	-0.0740	-0.1196	0.3744	-385	907	-1468
N8	0.0414	-0.1416	0.4334	-346	-1114	198
C9	0.1407	-0.1743	0.3498	675	914	2736
C10	0.1403	-0.1614	0.2161	584	-75	-1877
C11	-0.0119	0.0578	-0.1812	3111	-138	-1917
C12	-0.1530	0.0494	-0.2193	-3130	-579	882
C13	-0.1361	0.1635	-0.3149	-2455	981	-3949
C14	-0.0115	0.2029	-0.2444	1525	1562	2030
H15	0.1910	0.1863	-0.0372	92	1471	273
H16	-0.0221	0.1076	0.0186	487	-1363	-398
H17	-0.0912	-0.1349	-0.0336	1777	-208	314
H18	0.0909	-0.1639	-0.0433	1664	-2036	-1497
H19	-0.1872	-0.0767	0.1955	1016	-387	183
H20	-0.1610	-0.1003	0.4348	-76	46	273
H21	0.2301	-0.1924	0.4072	488	-281	-430
H22	0.2355	-0.1683	0.1657	-49	-317	-292
H23	0.0537	-0.0081	-0.2466	-894	623	146
H24	-0.1953	-0.0432	-0.2535	153	-528	-503
H25	-0.2250	0.0766	-0.1394	664	183	71
H26	-0.2255	0.2414	-0.3301	1941	-1548	559
H27	-0.1164	0.1235	-0.4219	-131	613	1601
H28	-0.0382	0.2816	-0.1630	619	-1211	-1136
H29	0.0810	0.2369	-0.2992	-1069	-313	455